Isomers (computed, isolated molecules, 298.15 K, ±0.2 kcal/mol):

**C12H19N5O3S2**

| isomer | enthalpy above the lowest of these (kcal/mol) |
| --- | --- |
| Nc1nncn1CN[C@@]1(C(=O)O)S[C@H]2CCSC[C@@]21CCO | 11.7 |
| Nc1nncn1CN[C@@]1(C(=O)O)S[C@@H]2CCSC[C@]21CCO | 13.0 |
| Nc1nncn1CN[C@@]1(C(=O)O)S[C@@H]2CCSC[C@@]21CCO | 0.0 |
| Nc1nncn1CN[C@@]1(C(=O)O)S[C@H]2CCSC[C@]21CCO | 4.9 |

**C5H12FNO2**

| isomer | enthalpy above the lowest of these (kcal/mol) |
| --- | --- |
| CN(C)[C@@H](O)[C@H](O)CF | 0.3 |
| CN(C)[C@@H](O)[C@@H](O)CF | 0.0 |

**C9H18OSi**

| isomer | enthalpy above the lowest of these (kcal/mol) |
| --- | --- |
| C[Si](C)(C)/C(=C/CO)C1CC1 | 0.3 |
| C[Si](C)(C)/C(=C\CO)C1CC1 | 0.0 |